Calculated geometry (gas phase, Å, at the energy minimum)

**CC(=O)Nc1ccc(/C(=N/O)NO)cc1CCc1nnns1, C12H14N6O3S**

36
C12H14N6O3S
C -0.9340 -1.1660 -4.1007
C 0.1724 -0.9027 -3.1080
O 1.3251 -1.2160 -3.3273
N -0.2596 -0.3124 -1.9407
C 0.4965 0.0206 -0.8050
C 1.8832 -0.1436 -0.7528
C 2.5796 0.1974 0.3980
C 1.9223 0.7096 1.5119
C 2.6656 1.1023 2.7182
N 2.2643 2.1365 3.3680
O 3.0843 2.3522 4.4999
N 3.8365 0.4111 3.0380
O 3.6302 -0.9995 3.0276
C 0.5415 0.8776 1.4511
C -0.1811 0.5432 0.3150
C -1.6737 0.7128 0.3002
C -2.4196 -0.6411 0.3976
C -3.6222 -0.6703 -0.4871
N -3.5226 -0.4130 -1.7714
N -4.7195 -0.4938 -2.3975
N -5.7155 -0.7924 -1.6566
S -5.2252 -1.0074 -0.0622
H -1.7758 -0.4875 -3.9878
H -0.5189 -1.0932 -5.1007
H -1.2963 -2.1834 -3.9545
H -1.2487 -0.1147 -1.9193
H 2.4001 -0.5315 -1.6127
H 3.6554 0.0891 0.4126
H 2.6718 3.1182 4.9020
H 4.1381 0.6495 3.9735
H 4.2313 -1.3076 2.3454
H 0.0246 1.2804 2.3121
H -1.9859 1.2267 -0.6104
H -1.9726 1.3512 1.1297
H -2.6910 -0.8574 1.4283
H -1.7605 -1.4447 0.0657

Rotational constants (GHz): 0.414, 0.124, 0.101

**C#CCBC[SiH3], C4H9BSi**

15
C4H9BSi
C -0.8014 0.4877 2.5788
C -1.2364 0.1565 1.5036
C -1.7018 -0.2574 0.1867
B -0.6068 -0.8242 -0.7973
C 0.8880 -0.8495 -0.4514
Si 1.6075 0.8170 -0.9621
H -0.4409 0.7881 3.5307
H -2.4907 -1.0106 0.2837
H -2.1918 0.5830 -0.3177
H -0.9902 -1.1684 -1.8753
H 1.0800 -0.9177 0.6216
H 1.4663 -1.5949 -0.9983
H 1.5793 0.9594 -2.4310
H 3.0065 0.9086 -0.5050
H 0.8326 1.9224 -0.3671

Rotational constants (GHz): 4.279, 1.690, 1.389

**CN(C)c1cnc(/C=N/O)s1, C6H9N3OS**

20
C6H9N3OS
C -2.8115 0.8807 0.7044
N -1.5208 1.2244 0.1414
C -1.5825 1.8834 -1.1505
C -0.5496 0.2566 0.2972
C -0.5682 -0.8607 1.0981
N 0.5860 -1.5969 1.1121
C 1.4830 -1.0769 0.3247
C 2.7922 -1.6645 0.1347
N 3.6281 -1.1103 -0.6576
O 4.8198 -1.8349 -0.6971
S 0.9860 0.3690 -0.5009
H -2.7030 0.6631 1.7647
H -3.2633 0.0114 0.2115
H -3.4761 1.7339 0.5965
H -2.2864 2.7096 -1.0878
H -0.6065 2.2911 -1.4053
H -1.8984 1.2044 -1.9511
H -1.4028 -1.1805 1.6987
H 3.0224 -2.5722 0.6833
H 5.3515 -1.3306 -1.3170

Rotational constants (GHz): 2.859, 0.482, 0.417

**CN(C)c1cnc(/C=N\O)s1, C6H9N3OS**

20
C6H9N3OS
C 0.8833 0.0815 2.3876
N 1.3806 0.4262 1.0691
C 2.1709 1.6398 1.0126
C 0.5161 0.2429 0.0108
C 0.5009 0.8893 -1.2068
N -0.4257 0.4409 -2.0972
C -1.1466 -0.5295 -1.5936
C -2.1975 -1.1357 -2.3854
N -3.0125 -2.0789 -2.0877
O -2.7950 -2.5406 -0.7823
S -0.7232 -0.9607 0.0361
H 0.0700 0.7402 2.7138
H 0.5214 -0.9449 2.3905
H 1.7027 0.1518 3.0988
H 1.5515 2.5433 1.0622
H 2.7466 1.6621 0.0900
H 2.8660 1.6407 1.8481
H 1.1565 1.6950 -1.4916
H -2.3117 -0.7316 -3.3817
H -3.4544 -3.2316 -0.6935

Rotational constants (GHz): 2.375, 0.593, 0.479

**Cc1cocc1C#N, C6H5NO**

13
C6H5NO
C 1.7483 -0.3282 0.1170
C 0.2658 -0.3032 0.2604
C -0.5194 -1.0523 1.0684
O -1.8393 -0.7344 0.9139
C -1.9022 0.2384 -0.0125
C -0.6528 0.5487 -0.4529
C -0.3139 1.5245 -1.4277
N -0.0041 2.3118 -2.2191
H 2.0343 -0.5574 -0.9087
H 2.1783 0.6401 0.3690
H 2.1853 -1.0789 0.7711
H -0.3037 -1.8223 1.7854
H -2.8767 0.6131 -0.2644

Rotational constants (GHz): 3.482, 1.930, 1.251

**CO[C@@]1(C(=O)c2nc(CCO)n[nH]2)CNCC[C@@H]2CCCC[C@@H]21, C16H26N4O3**

49
C16H26N4O3
C -0.4475 -2.7863 0.9795
O 0.2199 -1.6028 0.5884
C -0.2752 -0.4102 1.1769
C -1.7756 -0.2821 0.8916
O -2.6010 -0.0260 1.7462
C -2.2711 -0.4557 -0.5004
N -1.6278 -0.7241 -1.6259
C -2.6211 -0.7642 -2.5570
C -2.3556 -1.0601 -3.9917
C -1.4035 -2.2421 -4.1535
O -0.1006 -1.9589 -3.6903
N -3.8337 -0.5386 -2.0616
N -3.5837 -0.3410 -0.7576
C -0.0613 -0.3865 2.7094
N 1.1550 -0.9728 3.2319
C 2.4489 -0.6739 2.6170
C 2.5215 0.6845 1.9352
C 1.9522 0.6809 0.5126
C 2.5384 1.8088 -0.3440
C 2.0292 3.1863 0.0626
C 0.5082 3.2271 -0.0107
C -0.1065 2.1278 0.8501
C 0.4199 0.7499 0.4338
H -1.4770 -2.8138 0.6090
H 0.1015 -3.6103 0.5331
H -0.4647 -2.9136 2.0643
H -3.3052 -1.2644 -4.4846
H -1.9062 -0.1862 -4.4665
H -1.3088 -2.4863 -5.2096
H -1.8208 -3.1175 -3.6433
H -0.1853 -1.6342 -2.7851
H -4.3157 -0.1384 -0.0983
H -0.8908 -0.9034 3.1894
H -0.1478 0.6470 3.0417
H 1.0488 -1.9716 3.3101
H 2.7226 -1.4315 1.8741
H 3.1988 -0.7115 3.4096
H 3.5780 0.9546 1.8688
H 2.0556 1.4454 2.5658
H 2.2546 -0.2646 0.0567
H 3.6283 1.7703 -0.2898
H 2.2667 1.6298 -1.3886
H 2.3509 3.4175 1.0820
H 2.4603 3.9511 -0.5847
H 0.1326 4.2005 0.3076
H 0.1952 3.0868 -1.0496
H -1.1957 2.1646 0.7693
H 0.1286 2.3302 1.8973
H 0.1667 0.6091 -0.6210

Rotational constants (GHz): 0.373, 0.190, 0.176